Bond lengths and angles (computed, gas phase, atoms numbered as in the SMILES, hydrogens last)

**CC#C/C(CC(C)(C)C)=N\O**

bond: length (Å)
C1-C2: 1.457
C2#C3: 1.208
C3-C4: 1.428
C4-C5: 1.503
C5-C6: 1.542
C6-C7: 1.527
C6-C8: 1.526
C6-C9: 1.527
C4=N10: 1.287
N10-O11: 1.396
C1-H12: 1.089
C1-H13: 1.088
C1-H14: 1.089
C5-H15: 1.092
C5-H16: 1.091
C7-H17: 1.091
C7-H18: 1.091
C7-H19: 1.091
C8-H20: 1.091
C8-H21: 1.091
C8-H22: 1.090
C9-H23: 1.091
C9-H24: 1.089
C9-H25: 1.091
O11-H26: 0.960

angle: value (degrees)
C1-C2-C3: 179.2
C2-C3-C4: 178.0
C3-C4-C5: 120.4
C3-C4-N10: 123.1
C5-C4-N10: 116.5
C4-C5-C6: 115.7
C5-C6-C7: 107.1
C5-C6-C8: 110.1
C5-C6-C9: 111.6
C7-C6-C8: 109.3
C7-C6-C9: 109.0
C8-C6-C9: 109.6
C4-N10-O11: 111.9

**CC#C/C(CS)=N\O**

bond: length (Å)
C1-C2: 1.457
C2#C3: 1.208
C3-C4: 1.425
C4-C5: 1.497
C5-S6: 1.816
C4=N7: 1.286
N7-O8: 1.392
C1-H9: 1.088
C1-H10: 1.088
C1-H11: 1.088
C5-H12: 1.086
C5-H13: 1.088
S6-H14: 1.337
O8-H15: 0.960

angle: value (degrees)
C1-C2-C3: 179.1
C2-C3-C4: 177.4
C3-C4-C5: 119.6
C3-C4-N7: 124.6
C5-C4-N7: 115.8
C4-C5-S6: 112.6
C4-N7-O8: 111.8

**CC#C/C(CSC)=N/O**

bond: length (Å)
C1-C2: 1.457
C2#C3: 1.207
C3-C4: 1.429
C4-C5: 1.500
C5-S6: 1.810
S6-C7: 1.800
C4=N8: 1.288
N8-O9: 1.402
C1-H10: 1.088
C1-H11: 1.088
C1-H12: 1.088
C5-H13: 1.088
C5-H14: 1.085
C7-H15: 1.087
C7-H16: 1.087
C7-H17: 1.088
O9-H18: 0.959

angle: value (degrees)
C1-C2-C3: 179.0
C2-C3-C4: 175.9
C3-C4-C5: 118.3
C3-C4-N8: 116.4
C5-C4-N8: 125.3
C4-C5-S6: 111.4
C5-S6-C7: 99.4
C4-N8-O9: 111.6